Geometry and vibrations of C=C(Cl)[C@@]12C[C@@H]1CCCN2, C8H12ClN (computed, gas phase, Å, at the energy minimum):

Frequencies (harmonic, cm-1): 56, 93, 141, 205, 248, 336, 341, 371, 434, 469, 503, 571, 595, 630, 716, 727, 751, 792, 871, 890, 908, 933, 946, 956, 997, 1022, 1053, 1108, 1121, 1126, 1138, 1168, 1220, 1243, 1259, 1302, 1314, 1371, 1381, 1393, 1414, 1437, 1478, 1489, 1500, 1513, 1525, 1680, 2963, 3030, 3044, 3072, 3088, 3097, 3143, 3154, 3168, 3239, 3267, 3561
Zero-point energy: 118.0 kcal/mol
Entropy at 298.15 K (vibrations below 60 cm^-1 counted as 60): 399.2 J/(mol K)
Rotational constants (GHz): 1.887, 0.911, 0.769

22
C=C(Cl)[C@@]12C[C@@H]1CCCN2
C -0.521 3.135 -0.150
C -0.017 2.026 0.385
Cl 1.109 2.148 1.718
C -0.314 0.633 -0.015
C -0.720 0.351 -1.440
C 0.653 -0.043 -0.959
C 1.065 -1.478 -0.728
C 0.145 -2.209 0.246
C -0.128 -1.323 1.448
N -0.929 -0.184 1.009
H -1.236 3.054 -0.954
H -0.233 4.114 0.200
H -1.464 -0.425 -1.538
H -0.787 1.160 -2.152
H 1.446 0.604 -1.312
H 1.125 -2.007 -1.681
H 2.072 -1.470 -0.304
H -0.807 -2.457 -0.226
H 0.612 -3.143 0.559
H -0.705 -1.859 2.201
H 0.827 -1.021 1.901
H -1.194 0.395 1.792